Conformers, computed (isolated molecules, atoms numbered as in the SMILES, hydrogens last, ±0.1 kcal/mol):

**CC/C(=N\[C@@H]1CC[C@@H](O)C[C@@]1(Br)NC(C)=O)C1CC1**

conformer,shape,energy above the lowest (kcal/mol)
1,C1-C2-C3-N4 -98°; C3-N4-C5-C6 -88°; C7-C8-O9-H31 -177°; C10-C11-N13-C14 -52°; C11-N13-C14-C15 -164°; N4 on C5 equatorial; O9 on C8 equatorial; Br12 on C11 axial; N13 on C11 equatorial,0.00
2,C1-C2-C3-N4 114°; C3-N4-C5-C6 -77°; C7-C8-O9-H31 -177°; C10-C11-N13-C14 -53°; C11-N13-C14-C15 -165°; N4 on C5 equatorial; O9 on C8 equatorial; Br12 on C11 axial; N13 on C11 equatorial,0.11
3,C1-C2-C3-N4 -101°; C3-N4-C5-C6 -91°; C7-C8-O9-H31 -175°; C10-C11-N13-C14 66°; C11-N13-C14-C15 174°; N4 on C5 equatorial; O9 on C8 equatorial; Br12 on C11 axial; N13 on C11 equatorial,0.80
4,C1-C2-C3-N4 114°; C3-N4-C5-C6 -76°; C7-C8-O9-H31 -68°; C10-C11-N13-C14 -53°; C11-N13-C14-C15 -164°; N4 on C5 equatorial; O9 on C8 equatorial; Br12 on C11 axial; N13 on C11 equatorial; hydrogen bond N13-H···N4 2.20 Å,1.01
5,C1-C2-C3-N4 111°; C3-N4-C5-C6 -76°; C7-C8-O9-H31 -176°; C10-C11-N13-C14 -50°; C11-N13-C14-C15 -166°,3.78

**CC/C(=N\[C@@H]1CC[C@@H](O)C[C@]1(Br)NC(C)=O)C1CC1**

conformer,shape,energy above the lowest (kcal/mol)
1,C1-C2-C3-N4 171°; C3-N4-C5-C6 -112°; C7-C8-O9-H31 -65°; C10-C11-N13-C14 49°; C11-N13-C14-C15 172°; N4 on C5 equatorial; O9 on C8 equatorial; Br12 on C11 equatorial; N13 on C11 axial; hydrogen bond N13-H···N4 2.13 Å,0.00
2,C1-C2-C3-N4 -109°; C3-N4-C5-C6 -93°; C7-C8-O9-H31 80°; C10-C11-N13-C14 -172°; C11-N13-C14-C15 -179°; N4 on C5 axial; O9 on C8 axial; Br12 on C11 axial; N13 on C11 equatorial,0.63
3,C1-C2-C3-N4 101°; C3-N4-C5-C6 -107°; C7-C8-O9-H31 -57°; C10-C11-N13-C14 -172°; C11-N13-C14-C15 -171°; N4 on C5 axial; O9 on C8 axial; Br12 on C11 axial; N13 on C11 equatorial,4.22
4,C1-C2-C3-N4 -124°; C3-N4-C5-C6 -86°; C7-C8-O9-H31 81°; C10-C11-N13-C14 -174°; C11-N13-C14-C15 1°; N4 on C5 axial; O9 on C8 axial; Br12 on C11 axial; N13 on C11 equatorial,5.19
5,C1-C2-C3-N4 -95°; C3-N4-C5-C6 -96°; C7-C8-O9-H31 79°; C10-C11-N13-C14 54°; C11-N13-C14-C15 24°; N4 on C5 axial; O9 on C8 axial; Br12 on C11 axial; N13 on C11 equatorial,5.91

**CC(C)(C)c1cnccn1**

conformer,shape,energy above the lowest (kcal/mol)
1,C1-C2-C5-C6 0°,0.00
2,C1-C2-C5-C6 180°,0.79

**CCN1CCS[C@@]1(O)C#Cc1coc([C@H](F)OC)c1F**

conformer,shape,energy above the lowest (kcal/mol)
1,C1-C2-N3-C4 76°; S6-C7-O8-H30 -59°; O13-C14-C15-F16 65°; C14-C15-O17-C18 -173°,0.00
2,C1-C2-N3-C4 76°; S6-C7-O8-H30 -59°; O13-C14-C15-F16 43°; C14-C15-O17-C18 53°,1.14
3,C1-C2-N3-C4 -74°; S6-C7-O8-H30 48°; O13-C14-C15-F16 68°; C14-C15-O17-C18 -173°,1.33
4,C1-C2-N3-C4 -74°; S6-C7-O8-H30 44°; O13-C14-C15-F16 65°; C14-C15-O17-C18 -174°,1.40
5,C1-C2-N3-C4 -73°; S6-C7-O8-H30 152°; O13-C14-C15-F16 -134°; C14-C15-O17-C18 -173°,3.28